Heats of reaction, calculated (gas phase, 298.15 K, ±0.7 kcal/mol)

| reaction | type | ΔH (kcal/mol) | Gibbs energy of reaction (kcal/mol) |
| --- | --- | --- | --- |
| CNc1cnnc(OCN)n1 + chlorine (ClCl) ⇌ NCOc1nncc(NCCl)n1 + hydrogen chloride (Cl) | chlorination of a saturated carbon | -26.5 | -25.4 |
| CNc1cnnc(OCN)n1 + chlorine (ClCl) ⇌ CNc1nc(OCN)nnc1Cl + hydrogen chloride (Cl) | chlorination of the aromatic ring | -29.0 | -28.5 |
| CNc1cnnc(OCN)n1 + nitric acid (O[N+](=O)[O-]) ⇌ CNc1nc(OCN)nnc1[N+](=O)[O-] + water (O) | nitration of the aromatic ring with nitric acid | -28.2 | -26.1 |
| CNc1cnnc(OCN)n1 + chlorine (ClCl) ⇌ CNc1cnnc(OC(N)Cl)n1 + hydrogen chloride (Cl) | chlorination of a saturated carbon | -28.8 | -28.4 |
| O=CCCCCCBr + hydrogen chloride (Cl) ⇌ O=CCCCCCCl + hydrogen bromide (Br) | exchange of bromine for chlorine | 2.0 | 2.1 |
| O=CCCCCCBr + hydrogen cyanide (C#N) ⇌ N#CC(O)CCCCCBr | addition of hydrogen cyanide to the carbonyl group | -12.9 | -1.7 |
| O=CCCCCCBr + ammonia (N) ⇌ NCCCCCC=O + hydrogen bromide (Br) | exchange of bromine for amino | 6.3 | 6.9 |
| O=CCCCCCBr + water (O) ⇌ OC(O)CCCCCBr | hydration of the carbonyl group | -6.7 | 4.5 |
| O=CCCCCCBr ⇌ C=CCCCC=O + hydrogen bromide (Br) | loss of hydrogen bromide | 16.7 | 6.3 |
| O=CCCCCCBr + methane (C) ⇌ CCCBr + CCCC=O | exchange of groups with methane | 2.7 | 0.6 |
| O=CCCCCCBr + chlorine (ClCl) ⇌ O=CC(Cl)CCCCBr + hydrogen chloride (Cl) | chlorination of a saturated carbon | -27.8 | -27.2 |
| O=CCCCCCBr + hydrogen ([H][H]) ⇌ OCCCCCCBr | hydrogenation of the C=O bond | -16.5 | -6.7 |
| CC(=O)c1ccc(O)cc1 + methanol (CO) ⇌ COC(C)(O)c1ccc(O)cc1 | addition of methanol to the carbonyl group | -6.2 | 7.0 |
| CC(=O)c1ccc(O)cc1 + chlorine (ClCl) ⇌ CC(=O)c1ccc(O)cc1Cl + hydrogen chloride (Cl) | chlorination of the aromatic ring | -24.8 | -24.0 |
| CC(=O)c1ccc(O)cc1 + hydrogen cyanide (C#N) ⇌ CC(O)(C#N)c1ccc(O)cc1 | addition of hydrogen cyanide to the carbonyl group | -7.2 | 4.2 |
| CC(=O)c1ccc(O)cc1 + water (O) ⇌ CC(O)(O)c1ccc(O)cc1 | hydration of the carbonyl group | -2.0 | 9.8 |
| CC(=O)c1ccc(O)cc1 + hydrogen ([H][H]) ⇌ CC(O)c1ccc(O)cc1 | hydrogenation of the C=O bond | -11.0 | -2.4 |
| CC(=O)c1ccc(O)cc1 + nitric acid (O[N+](=O)[O-]) ⇌ CC(=O)c1ccc(O)c([N+](=O)[O-])c1 + water (O) | nitration of the aromatic ring with nitric acid | -33.1 | -31.1 |
| CC(=O)c1ccc(O)cc1 + methane (C) ⇌ ethane (CC) + O=Cc1ccc(O)cc1 | exchange of groups with methane | 8.6 | 7.9 |
| CC(=O)c1ccc(O)cc1 + methylamine (CN) ⇌ CN=C(C)c1ccc(O)cc1 + water (O) | imine formation with methylamine | 1.0 | 2.1 |
| CC(=O)OC1CCCC(C(F)(F)F)O1 + chlorine (ClCl) ⇌ O=C(CCl)OC1CCCC(C(F)(F)F)O1 + hydrogen chloride (Cl) | chlorination of a saturated carbon | -23.6 | -22.5 |
| CC(=O)OC1CCCC(C(F)(F)F)O1 + methane (C) ⇌ CC(=O)OC1CCCC(C)O1 + fluoroform (FC(F)F) | exchange of groups with methane | 3.9 | 2.0 |
| CC(=O)OC1CCCC(C(F)(F)F)O1 + water (O) ⇌ acetic acid (CC(=O)O) + OC1CCCC(C(F)(F)F)O1 | hydrolysis of the C(=O)-O bond | -0.9 | -2.3 |
| CC(=O)OC1CCCC(C(F)(F)F)O1 + chlorine (ClCl) ⇌ CC(=O)OC1CC(Cl)CC(C(F)(F)F)O1 + hydrogen chloride (Cl) | chlorination of a saturated carbon | -30.2 | -29.5 |
| C[Si](C)(C)C1CS1 + hydrogen peroxide (OO) ⇌ C[Si](C)(C)C1CS1=O + water (O) | oxidation of the sulfur atom with hydrogen peroxide | -52.1 | -50.4 |
| C[Si](C)(C)C1CS1 + chlorine (ClCl) ⇌ C[Si](C)(CCl)C1CS1 + hydrogen chloride (Cl) | chlorination of a saturated carbon | -25.4 | -24.9 |
| C[Si](C)(C)C1CS1 + chlorine (ClCl) ⇌ C[Si](C)(C)C1(Cl)CS1 + hydrogen chloride (Cl) | chlorination of a saturated carbon | -29.3 | -28.6 |
| O=C(O)CC(=S)CCc1ccccc1 + chlorine (ClCl) ⇌ O=C(O)CC(=S)C(Cl)Cc1ccccc1 + hydrogen chloride (Cl) | chlorination of a saturated carbon | -28.1 | -27.6 |
| O=C(O)CC(=S)CCc1ccccc1 + methane (C) ⇌ propionic acid (CCC(=O)O) + S=CCCc1ccccc1 | exchange of groups with methane | 6.5 | 3.2 |
| O=C(O)CC(=S)CCc1ccccc1 + nitric acid (O[N+](=O)[O-]) ⇌ O=C(O)CC(=S)CCc1cccc([N+](=O)[O-])c1 + water (O) | nitration of the aromatic ring with nitric acid | -29.9 | -28.4 |
| O=C(O)CC(=S)CCc1ccccc1 + chlorine (ClCl) ⇌ O=C(O)CC(=S)CC(Cl)c1ccccc1 + hydrogen chloride (Cl) | chlorination of a saturated carbon | -29.3 | -28.1 |
| O=C(O)CC(=S)CCc1ccccc1 + methanol (CO) ⇌ COC(=O)CC(=S)CCc1ccccc1 + water (O) | esterification with methanol | -5.3 | -3.6 |
| O=C(O)CC(=S)CCc1ccccc1 + methane (C) ⇌ CC(=S)CC(=O)O + ethylbenzene (CCc1ccccc1) | exchange of groups with methane | 3.9 | 0.3 |
| O=C(O)CC(=S)CCc1ccccc1 ⇌ CC(=S)CCc1ccccc1 + carbon dioxide (O=C=O) | loss of carbon dioxide | -8.7 | -19.8 |
| O=C(O)CC(=S)CCc1ccccc1 + chlorine (ClCl) ⇌ O=C(O)CC(=S)CCc1ccc(Cl)cc1 + hydrogen chloride (Cl) | chlorination of the aromatic ring | -29.2 | -28.5 |
| COc1cc(C(C)(C)C)n[nH]1 + chlorine (ClCl) ⇌ CC(C)(C)c1cc(OCCl)[nH]n1 + hydrogen chloride (Cl) | chlorination of a saturated carbon | -29.2 | -28.5 |
| COc1cc(C(C)(C)C)n[nH]1 + chlorine (ClCl) ⇌ COc1cc(C(C)(C)CCl)n[nH]1 + hydrogen chloride (Cl) | chlorination of a saturated carbon | -29.0 | -28.2 |
| COc1cc(C(C)(C)C)n[nH]1 + chlorine (ClCl) ⇌ COc1[nH]nc(C(C)(C)C)c1Cl + hydrogen chloride (Cl) | chlorination of the aromatic ring | -23.3 | -22.6 |
| COc1cc(C(C)(C)C)n[nH]1 + methane (C) ⇌ ethane (CC) + COc1cc(C(C)C)n[nH]1 | exchange of groups with methane | 4.8 | 3.3 |
| COc1cc(C(C)(C)C)n[nH]1 + nitric acid (O[N+](=O)[O-]) ⇌ COc1[nH]nc(C(C)(C)C)c1[N+](=O)[O-] + water (O) | nitration of the aromatic ring with nitric acid | -23.6 | -21.7 |
| COC(=O)C(C)(C)CC(N)=O + methane (C) ⇌ acetamide (CC(N)=O) + COC(=O)C(C)(C)C | exchange of groups with methane | 4.3 | 0.2 |
| COC(=O)C(C)(C)CC(N)=O + methane (C) ⇌ ethane (CC) + COC(=O)C(C)CC(N)=O | exchange of groups with methane | 4.6 | 3.1 |
| COC(=O)C(C)(C)CC(N)=O + water (O) ⇌ CC(C)(CC(N)=O)C(=O)O + methanol (CO) | hydrolysis of the C(=O)-O bond | 5.2 | 3.9 |
| COC(=O)C(C)(C)CC(N)=O + chlorine (ClCl) ⇌ CC(C)(CC(N)=O)C(=O)OCCl + hydrogen chloride (Cl) | chlorination of a saturated carbon | -27.7 | -27.1 |
| COC(=O)C(C)(C)CC(N)=O + water (O) ⇌ COC(=O)C(C)(C)CC(=O)O + ammonia (N) | hydrolysis of the C(=O)-N bond | 1.8 | 1.9 |
| COC(=O)C(C)(C)CC(N)=O + chlorine (ClCl) ⇌ COC(=O)C(C)(CCl)CC(N)=O + hydrogen chloride (Cl) | chlorination of a saturated carbon | -28.0 | -27.4 |